Computed bonds broken and formed (gas phase, 298.15 K, bond dissociation enthalpies in kcal/mol, from a machine-learned potential, ±0.6 kcal/mol):

CC(C)c1cccc2cc(C(C)(C)C)[nH]c12 + S -> CC(C)(C)c1cc2cccc(S)c2[nH]1 + CCC: ΔH 3.7 kcal/mol
  broken: C-C in CC(C)c1cccc2cc(C(C)(C)C)[nH]c12 101.6, S-H in S 90.9
  formed: C-S in CC(C)(C)c1cc2cccc(S)c2[nH]1 90.4, C-H in CCC 98.4